**Reaction enthalpies from bond strengths (computed, gas phase, 298.15 K, bond dissociation enthalpies in kJ/mol, ±2 kJ/mol)**

C#Cc1csc(S)n1 + chloromethane (CCl) → methane (C) + C#Cc1nc(S)sc1Cl
Broken: H-C in C#Cc1csc(S)n1 499.6, C-Cl in chloromethane (CCl) 349.7
Formed: H-C in methane (C) 438.0, C-Cl in C#Cc1nc(S)sc1Cl 411.2
ΔH = 849.3 - 849.2 = 0.1 kJ/mol